# Electron affinities of radicals (calculated, isolated molecules, 298.15 K, ±2 kJ/mol)

radical: anion, electron affinity (kJ/mol)
CSCNC(=O)O[CH]C#N: CSCNC(=O)O[CH-]C#N, 174.2
[CH2]C(=O)NCC(O)Cc1ccccc1: [CH2-]C(=O)NCC(O)Cc1ccccc1, 183.9
CC(=O)OCS[CH]C(N)=O: CC(=O)OCS[CH-]C(N)=O, 206.2
COCC([O])CN: COCC([O-])CN, 222.5
[CH2]C(=O)c1cc([N+](=O)[O-])ccn1: [CH2-]C(=O)c1cc([N+](=O)[O-])ccn1, 238.3
O=C1OC[C]1B(O)O: O=C1OC[C-]1B(O)O, 253.7
[CH2]C(=O)OCSCC(N)=O: [CH2-]C(=O)OCSCC(N)=O, 254.8
[O]c1cc(Cc2ccccc2)on1: [O-]c1cc(Cc2ccccc2)on1, 258.9
CC(=O)NCC([O])Cc1ccccc1: CC(=O)NCC([O-])Cc1ccccc1, 271.0
CC(=O)OCSCC([NH])=O: CC(=O)OCSCC([NH-])=O, 310.5
CC(=O)[N]CC(O)Cc1ccccc1: CC(=O)[N-]CC(O)Cc1ccccc1, 311.8
CSC[N]C(=O)OCC#N: CSC[N-]C(=O)OCC#N, 326.6
[O]B(O)C1COC1=O: O=C1OCC1B([O-])O, 355.8